Calculated conformers (isolated molecules, atoms numbered as in the SMILES, hydrogens last, from a machine-learned potential, ±0.004 eV)

**CO[C@H]1C[C@]1(N)[C@H](C)c1ccccc1**

conformer: shape, relative energy (eV)
- 1: C1-O2-C3-C4 -158°; C4-C5-N6-H21 48°; C4-C5-C7-C8 -149°; C5-C7-C9-C10 -95°, 0.000
- 2: C1-O2-C3-C4 80°; C4-C5-N6-H21 -59°; C4-C5-C7-C8 -150°; C5-C7-C9-C10 78°; hydrogen bond N6-H···O2 2.22 Å, 0.021
- 3: C1-O2-C3-C4 -158°; C4-C5-N6-H21 158°; C4-C5-C7-C8 -33°; C5-C7-C9-C10 -105°, 0.062
- 4: C1-O2-C3-C4 81°; C4-C5-N6-H21 137°; C4-C5-C7-C8 -165°; C5-C7-C9-C10 -115°, 0.073

**CO[C@H]1C[C@]1(N)[C@@H](C)c1ccccc1**

- 1: C1-O2-C3-C4 -160°; C4-C5-N6-H21 54°; C4-C5-C7-C8 95°; C5-C7-C9-C10 110°; hydrogen bond N6-H···O2 2.26 Å, 0.000
- 2: C1-O2-C3-C4 82°; C4-C5-N6-H21 150°; C4-C5-C7-C8 77°; C5-C7-C9-C10 90°, 0.025
- 3: C1-O2-C3-C4 -158°; C4-C5-N6-H21 40°; C4-C5-C7-C8 -36°; C5-C7-C9-C10 -67°, 0.048
- 4: C1-O2-C3-C4 -152°; C4-C5-N6-H21 -72°; C4-C5-C7-C8 77°; C5-C7-C9-C10 -94°, 0.051

**CO[C@H]1C[C@@]1(N)[C@H](C)c1ccccc1**

- 1: C1-O2-C3-C4 80°; C4-C5-N6-H21 80°; C4-C5-C7-C8 -72°; C5-C7-C9-C10 108°, 0.000
- 2: C1-O2-C3-C4 -177°; C4-C5-N6-H21 80°; C4-C5-C7-C8 -77°; C5-C7-C9-C10 -101°, 0.060

**CO[C@H]1C[C@@]1(N)[C@@H](C)c1ccccc1**

- 1: C1-O2-C3-C4 80°; C4-C5-N6-H21 86°; C4-C5-C7-C8 150°; C5-C7-C9-C10 89°, 0.000
- 2: C1-O2-C3-C4 80°; C4-C5-N6-H21 -160°; C4-C5-C7-C8 31°; C5-C7-C9-C10 -62°, 0.076
- 3: C1-O2-C3-C4 80°; C4-C5-N6-H21 -48°; C4-C5-C7-C8 147°; C5-C7-C9-C10 -87°, 0.076